Calculated conformers (isolated molecules, atoms numbered as in the SMILES, hydrogens last, ±0.4 kJ/mol)

C/N=C(/CCO)Oc1ccccc1

| conformer | shape | relative energy (kJ/mol) |
| --- | --- | --- |
| 1 | N2-C3-C4-C5 -17°; C3-C4-C5-O6 63°; C4-C5-O6-H21 -59°; N2-C3-O7-C8 129°; C3-O7-C8-C9 -39°; hydrogen bond O6-H···N2 2.06 Å | 0.00 |
| 2 | N2-C3-C4-C5 -7°; C3-C4-C5-O6 62°; C4-C5-O6-H21 -63°; N2-C3-O7-C8 -64°; C3-O7-C8-C9 -20°; hydrogen bond O6-H···N2 2.11 Å | 0.90 |
| 3 | N2-C3-C4-C5 5°; C3-C4-C5-O6 -61°; C4-C5-O6-H21 63°; N2-C3-O7-C8 -71°; C3-O7-C8-C9 170°; hydrogen bond O6-H···N2 2.13 Å | 3.04 |
| 4 | N2-C3-C4-C5 -111°; C3-C4-C5-O6 58°; C4-C5-O6-H21 48°; N2-C3-O7-C8 56°; C3-O7-C8-C9 32° | 11.52 |
| 5 | N2-C3-C4-C5 1°; C3-C4-C5-O6 180°; C4-C5-O6-H21 -180°; N2-C3-O7-C8 173°; C3-O7-C8-C9 -82° | 13.91 |

CCOc1cccc(/N=C/[C@@]2(CNc3cccc(N)c3)CO2)c1

| conformer | shape | relative energy (kJ/mol) |
| --- | --- | --- |
| 1 | C1-C2-O3-C4 179°; C2-O3-C4-C5 1°; C7-C8-N9-C10 136°; N9-C10-C11-C12 -8°; C10-C11-C12-N13 63° | 0.00 |
| 2 | C1-C2-O3-C4 -78°; C2-O3-C4-C5 176°; C7-C8-N9-C10 48°; N9-C10-C11-C12 -3°; C10-C11-C12-N13 60° | 3.38 |
| 3 | C1-C2-O3-C4 -78°; C2-O3-C4-C5 -5°; C7-C8-N9-C10 -138°; N9-C10-C11-C12 -7°; C10-C11-C12-N13 63° | 4.13 |
| 4 | C1-C2-O3-C4 78°; C2-O3-C4-C5 4°; C7-C8-N9-C10 137°; N9-C10-C11-C12 -12°; C10-C11-C12-N13 -173° | 6.95 |
| 5 | C1-C2-O3-C4 180°; C2-O3-C4-C5 -180°; C7-C8-N9-C10 48°; N9-C10-C11-C12 -131°; C10-C11-C12-N13 58° | 18.20 |

CCOc1cccc(/N=C\[C@@]2(CNc3cccc(N)c3)CO2)c1

| conformer | shape | relative energy (kJ/mol) |
| --- | --- | --- |
| 1 | C1-C2-O3-C4 83°; C2-O3-C4-C5 174°; C7-C8-N9-C10 114°; N9-C10-C11-C12 -55°; C10-C11-C12-N13 -175° | 0.00 |
| 2 | C1-C2-O3-C4 175°; C2-O3-C4-C5 -172°; C7-C8-N9-C10 115°; N9-C10-C11-C12 -55°; C10-C11-C12-N13 103° | 5.10 |
| 3 | C1-C2-O3-C4 -78°; C2-O3-C4-C5 -3°; C7-C8-N9-C10 115°; N9-C10-C11-C12 -38°; C10-C11-C12-N13 -178° | 11.57 |
| 4 | C1-C2-O3-C4 179°; C2-O3-C4-C5 1°; C7-C8-N9-C10 110°; N9-C10-C11-C12 -54°; C10-C11-C12-N13 105° | 13.81 |
| 5 | C1-C2-O3-C4 178°; C2-O3-C4-C5 4°; C7-C8-N9-C10 112°; N9-C10-C11-C12 -41°; C10-C11-C12-N13 -50° | 16.50 |

ON[C@@H]1CC[C@@H](O)CCN1

| conformer | shape | relative energy (kJ/mol) |
| --- | --- | --- |
| 1 | H11-O1-N2-C3 -130°; O1-N2-C3-C4 -163°; C5-C6-O7-H19 70° | 0.00 |
| 2 | H11-O1-N2-C3 -128°; O1-N2-C3-C4 -164°; C5-C6-O7-H19 -56° | 0.44 |
| 3 | H11-O1-N2-C3 122°; O1-N2-C3-C4 -180°; C5-C6-O7-H19 -174° | 4.79 |
| 4 | H11-O1-N2-C3 -124°; O1-N2-C3-C4 -54°; C5-C6-O7-H19 68° | 10.20 |